**Calculated conformers (gas phase, atoms numbered as in the SMILES, hydrogens last, ±0.004 eV)**

C=C[C@@H](O/C=C/NC(C)=O)C1CCC1

{"conformer": "1", "shape": "C1-C2-C3-O4 134°; C2-C3-O4-C5 -76°; C3-O4-C5-C6 1°; C5-C6-N7-C8 -180°; C6-N7-C8-C9 -179°", "relative_energy_ev": 0.000}
{"conformer": "2", "shape": "C1-C2-C3-O4 130°; C2-C3-O4-C5 -76°; C3-O4-C5-C6 0°; C5-C6-N7-C8 179°; C6-N7-C8-C9 -179°", "relative_energy_ev": 0.021}
{"conformer": "3", "shape": "C1-C2-C3-O4 -8°; C2-C3-O4-C5 -81°; C3-O4-C5-C6 7°; C5-C6-N7-C8 177°; C6-N7-C8-C9 -178°", "relative_energy_ev": 0.027}
{"conformer": "4", "shape": "C1-C2-C3-O4 -9°; C2-C3-O4-C5 -76°; C3-O4-C5-C6 177°; C5-C6-N7-C8 -180°; C6-N7-C8-C9 -180°", "relative_energy_ev": 0.055}
{"conformer": "5", "shape": "C1-C2-C3-O4 0°; C2-C3-O4-C5 -162°; C3-O4-C5-C6 -152°; C5-C6-N7-C8 -6°; C6-N7-C8-C9 180°", "relative_energy_ev": 0.066}

O=C(CC(=O)C(F)F)c1ccccc1

{"conformer": "1", "shape": "O1-C2-C3-C4 0°; C2-C3-C4-O5 -115°; C3-C4-C6-F7 20°; O1-C2-C9-C10 -179°", "relative_energy_ev": 0.000}
{"conformer": "2", "shape": "O1-C2-C3-C4 6°; C2-C3-C4-O5 -101°; C3-C4-C6-F7 -23°; O1-C2-C9-C10 180°", "relative_energy_ev": 0.025}
{"conformer": "3", "shape": "O1-C2-C3-C4 115°; C2-C3-C4-O5 119°; C3-C4-C6-F7 67°; O1-C2-C9-C10 174°", "relative_energy_ev": 0.058}
{"conformer": "4", "shape": "O1-C2-C3-C4 86°; C2-C3-C4-O5 100°; C3-C4-C6-F7 179°; O1-C2-C9-C10 -165°", "relative_energy_ev": 0.065}